Computed conformers (isolated molecules, atoms numbered as in the SMILES, hydrogens last, from a machine-learned potential, ±0.4 kJ/mol):

C=C(C)CO[P@](=O)(O)OP(=O)(O)O:

conformer: shape | ΔE (kJ/mol)
- 1: C1-C2-C4-O5 -121°; C2-C4-O5-P6 -113°; C4-O5-P6-O7 -13°; O5-P6-O8-H21 -155°; O5-P6-O9-P10 180°; hydrogen bond O8-H···O11 2.00 Å; hydrogen bond O13-H···O7 1.96 Å | 0.0
- 2: C1-C2-C4-O5 123°; C2-C4-O5-P6 175°; C4-O5-P6-O7 -49°; O5-P6-O8-H21 -40°; O5-P6-O9-P10 -101°; hydrogen bond O12-H···O7 1.80 Å | 8.4
- 3: C1-C2-C4-O5 -116°; C2-C4-O5-P6 -149°; C4-O5-P6-O7 51°; O5-P6-O8-H21 -66°; O5-P6-O9-P10 54°; hydrogen bond O8-H···O11 1.86 Å | 8.8
- 4: C1-C2-C4-O5 -128°; C2-C4-O5-P6 69°; C4-O5-P6-O7 -64°; O5-P6-O8-H21 -35°; O5-P6-O9-P10 -104°; hydrogen bond O13-H···O7 1.76 Å | 9.2
- 5: C1-C2-C4-O5 2°; C2-C4-O5-P6 -166°; C4-O5-P6-O7 55°; O5-P6-O8-H21 162°; O5-P6-O9-P10 -153°; hydrogen bond O13-H···O7 1.82 Å | 15.1

CC(=O)CCO[P@](=O)(O)OP(=O)(O)O:

- 1: C1-C2-C4-C5 166°; C2-C4-C5-O6 -70°; C4-C5-O6-P7 161°; C5-O6-P7-O8 -178°; O6-P7-O9-H22 176°; hydrogen bond O13-H···O8 1.91 Å; hydrogen bond O14-H···O3 1.84 Å | 0.0
- 2: C1-C2-C4-C5 -91°; C2-C4-C5-O6 -64°; C4-C5-O6-P7 93°; C5-O6-P7-O8 6°; O6-P7-O9-H22 60°; hydrogen bond O9-H···O3 1.91 Å; hydrogen bond O14-H···O8 1.81 Å | 3.1
- 3: C1-C2-C4-C5 156°; C2-C4-C5-O6 -72°; C4-C5-O6-P7 170°; C5-O6-P7-O8 177°; O6-P7-O9-H22 -158°; hydrogen bond O9-H···O12 2.00 Å; hydrogen bond O13-H···O8 1.97 Å | 7.2
- 4: C1-C2-C4-C5 171°; C2-C4-C5-O6 -71°; C4-C5-O6-P7 119°; C5-O6-P7-O8 107°; O6-P7-O9-H22 -37°; hydrogen bond O9-H···O3 1.76 Å; hydrogen bond O14-H···O3 2.00 Å | 7.5
- 5: C1-C2-C4-C5 -41°; C2-C4-C5-O6 -53°; C4-C5-O6-P7 -71°; C5-O6-P7-O8 -33°; O6-P7-O9-H22 96°; hydrogen bond O14-H···O3 1.83 Å | 13.1